Tautomers, calculated (gas phase, 298.15 K, ±0.5 kcal/mol)

tautomer A,tautomer B,ΔH (A to B) (kcal/mol),ΔG (A to B) (kcal/mol)
O=C(CCc1ccccc1)NCS,OC(=CCc1ccccc1)NCS,26.2,25.9
O=C(CCc1ccccc1)NCS,OC(CCc1ccccc1)=NCS,14.7,14.8
O=C(CCl)NCBr,OC(=CCl)NCBr,20.4,20.8
O=C(CCl)NCBr,OC(CCl)=NCBr,15.1,15.3
O=C(CCl)NCC(F)(F)F,OC(CCl)=NCC(F)(F)F,14.1,14.2
O=C(CCl)NCC(F)(F)F,OC(=CCl)NCC(F)(F)F,23.6,24.0